**Electron affinities of radicals (computed, isolated molecules, 298.15 K, ±0.02 eV)**

radical: anion, electron affinity (eV)
CC1=C[N]C(=O)N=C1N: Cc1c[n-]c(=O)nc1N, 2.898
Cc1c[nH]c(=O)nc1[NH]: Cc1c[nH]c(=O)nc1[NH-], 3.089